A relaxed molecule: computed positions (Å); atoms in the order of the SMILES, hydrogens last

O=C[C@H]1C[C@H]1[C@@H]1CO1

{"atoms": ["O", "C", "C", "C", "C", "C", "C", "O", "H", "H", "H", "H", "H", "H", "H", "H"],
 "positions": [[1.29, -0.81, 1.98], [1.87, -0.3, 1.05], [1.42, -0.38, -0.36], [0.4, -1.43, -0.73], [-0.02, 0.0, -0.69], [-0.93, 0.49, 0.37], [-2.15, 1.22, 0.02], [-1.0, 1.92, 0.51], [2.8, 0.28, 1.21], [2.16, -0.1, -1.1], [0.5, -1.91, -1.68], [0.07, -2.05, 0.1], [-0.13, 0.51, -1.64], [-0.9, -0.04, 1.31], [-3.0, 1.2, 0.69], [-2.38, 1.39, -1.03]]}